Isomers (computed, gas phase, 298.15 K):

C17H30 (±0.7 kcal/mol):

| isomer | relative enthalpy (kcal/mol) |
| --- | --- |
| C[C@@H](C1CCCC1)[C@@H]1CC[C@H]2CCCCC[C@H]21 | 0.0 |
| C1CC[C@@H]2CCCCC[C@]23CCCC[C@H]3CC1 | 6.4 |
| C1CCCC23CCCCCC[C@@H]2CC[C@H]3CC1 | 12.9 |

C15H27NS (±0.3 kcal/mol):

| isomer | relative enthalpy (kcal/mol) |
| --- | --- |
| CC(C)(C)N1CC[C@@H]1C[C@@H]1CS[C@H]2CC[C@H]2C1 | 0.0 |
| CC(C)(C)N1CC[C@@H]1C[C@@H]1CS[C@@H]2CC[C@@H]2C1 | 0.9 |
| CC(C)(C)N1CC[C@@H]1C[C@@H]1CS[C@H]2CC[C@@H]2C1 | 3.6 |
| CC(C)(C)N1CC[C@@H]1C[C@@H]1CS[C@@H]2CC[C@H]2C1 | 4.6 |

C14H21N (±0.7 kcal/mol):

| isomer | relative enthalpy (kcal/mol) |
| --- | --- |
| Cc1cc(C(C)(C)C)cc2c1CCCN2 | 0.0 |
| c1cc(CCCC2CCCCC2)ccn1 | 6.5 |
| C=Cc1ccc(C(C)(C)C)c(N(C)C)c1 | 32.6 |